**Electron affinities of radicals, calculated (gas phase, 298.15 K, ±0.5 kcal/mol)**

{"radical": "[CH2]C(=O)OCC(C)CCC", "anion": "[CH2-]C(=O)OCC(C)CCC", "electron_affinity_kcal_per_mol": 42.5}
{"radical": "COC(=O)[CH]C(C)CBr", "anion": "COC(=O)[CH-]C(C)CBr", "electron_affinity_kcal_per_mol": 48.6}